Computed enthalpies of homolysis (gas phase, 298.15 K, from a machine-learned potential, ±2 kJ/mol):

**c1c(C2CC2)noc1C1CC1**

bond: radicals formed | enthalpy of homolysis (kJ/mol)
- C-C: [c]1cc(C2CC2)on1 + [CH]1CC1 | 491.0
- C-C: [c]1cc(C2CC2)no1 + [CH]1CC1 | 502.8
- C-H: [c]1c(C2CC2)noc1C1CC1 + hydrogen atom, [H] | 504.2
- C-H: c1c([C]2CC2)noc1C1CC1 + hydrogen atom, [H] | 426.8
- C-H: [CH]1CC1c1cc(C2CC2)on1 + hydrogen atom, [H] | 457.6
- C-H: c1c(C2CC2)noc1[C]1CC1 + hydrogen atom, [H] | 411.6
- C-H: [CH]1CC1c1cc(C2CC2)no1 + hydrogen atom, [H] | 456.0

**COC1CCCC(c2ccccc2)C1**

- C-O: methyl radical, [CH3] + [O]C1CCCC(c2ccccc2)C1 | 349.5
- C-O: methoxy radical, C[O] + [CH]1CCCC(c2ccccc2)C1 | 361.9
- C-C: COC1C[CH]CCC1 + phenyl radical, [c]1ccccc1 | 425.7
- C-H: [CH2]OC1CCCC(c2ccccc2)C1 + hydrogen atom, [H] | 398.7
- C-H: CO[C]1CCCC(c2ccccc2)C1 + hydrogen atom, [H] | 397.9
- C-H: COC1[CH]CCC(c2ccccc2)C1 + hydrogen atom, [H] | 416.2
- C-H: COC1C[CH]CC(c2ccccc2)C1 + hydrogen atom, [H] | 413.5
- C-H: COC1CC[CH]C(c2ccccc2)C1 + hydrogen atom, [H] | 415.2
- C-H: COC1CCC[C](c2ccccc2)C1 + hydrogen atom, [H] | 369.1
- C-H: COC1CCCC(c2[c]cccc2)C1 + hydrogen atom, [H] | 467.8
- C-H: COC1CCCC(c2c[c]ccc2)C1 + hydrogen atom, [H] | 469.9
- C-H: COC1CCCC(c2cc[c]cc2)C1 + hydrogen atom, [H] | 472.1
- C-H: COC1[CH]C(c2ccccc2)CCC1 + hydrogen atom, [H] | 415.5

**CNNc1ccccn1**

- C-N: methyl radical, [CH3] + [NH]Nc1ccccn1 | 264.7
- N-N: C[NH] + [NH]c1ccccn1 | 238.0
- C-N: CN[NH] + [c]1ccccn1 | 350.8
- C-H: [CH2]NNc1ccccn1 + hydrogen atom, [H] | 394.3
- N-H: C[N]Nc1ccccn1 + hydrogen atom, [H] | 322.7
- N-H: CN[N]c1ccccn1 + hydrogen atom, [H] | 302.7
- C-H: CNNc1[c]cccn1 + hydrogen atom, [H] | 473.4
- C-H: CNNc1c[c]ccn1 + hydrogen atom, [H] | 467.9
- C-H: CNNc1cc[c]cn1 + hydrogen atom, [H] | 478.6
- C-H: CNNc1ccc[c]n1 + hydrogen atom, [H] | 449.6

**CCNS(=O)(=O)CC(N)=O**

- C-C: methyl radical, [CH3] + [CH2]NS(=O)(=O)CC(N)=O | 360.7
- C-N: ethyl radical, [CH2]C + [NH]S(=O)(=O)CC(N)=O | 382.6
- N-S: CC[NH] + NC(=O)C[S](=O)=O | 321.0
- C-S: CCN[S](=O)=O + [CH2]C(N)=O | 296.2
- C-C: [CH2]S(=O)(=O)NCC + N[C]=O | 375.7
- C-N: CCNS(=O)(=O)C[C]=O + amino radical, [NH2] | 427.4
- C-H: [CH2]CNS(=O)(=O)CC(N)=O + hydrogen atom, [H] | 425.0
- C-H: C[CH]NS(=O)(=O)CC(N)=O + hydrogen atom, [H] | 395.4
- N-H: CC[N]S(=O)(=O)CC(N)=O + hydrogen atom, [H] | 428.1
- C-H: CCNS(=O)(=O)[CH]C(N)=O + hydrogen atom, [H] | 411.2
- N-H: CCNS(=O)(=O)CC([NH])=O + hydrogen atom, [H] | 477.2

**NC(C(=O)O)C(=O)OCC=O**

- C-N: amino radical, [NH2] + O=CCOC(=O)[CH]C(=O)O | 335.1
- C-C: N[CH]C(=O)OCC=O + O=[C]O | 296.2
- C-O: NC([C]=O)C(=O)OCC=O + hydroxyl radical, [OH] | 461.0
- C-C: N[CH]C(=O)O + O=[C]OCC=O | 307.2
- C-O: NC([C]=O)C(=O)O + [O]CC=O | 421.6
- C-O: NC(C([O])=O)C(=O)O + [CH2]C=O | 343.6
- C-C: [CH2]OC(=O)C(N)C(=O)O + formyl radical, [CH]=O | 343.1
- N-H: [NH]C(C(=O)O)C(=O)OCC=O + hydrogen atom, [H] | 434.2
- C-H: N[C](C(=O)O)C(=O)OCC=O + hydrogen atom, [H] | 319.5
- O-H: NC(C([O])=O)C(=O)OCC=O + hydrogen atom, [H] | 470.1
- C-H: NC(C(=O)O)C(=O)O[CH]C=O + hydrogen atom, [H] | 378.4
- C-H: NC(C(=O)O)C(=O)OC[C]=O + hydrogen atom, [H] | 376.2

**CC(=O)COC(=O)CS(C)(=O)=O**

- C-C: methyl radical, [CH3] + CS(=O)(=O)CC(=O)OC[C]=O | 360.4
- C-C: acetyl radical, C[C]=O + [CH2]OC(=O)CS(C)(=O)=O | 345.4
- C-O: [CH2]C(C)=O + CS(=O)(=O)CC([O])=O | 356.8
- C-O: CC(=O)C[O] + CS(=O)(=O)C[C]=O | 423.2
- C-C: CC(=O)CO[C]=O + [CH2]S(C)(=O)=O | 400.1
- C-S: [CH2]C(=O)OCC(C)=O + C[S](=O)=O | 276.0
- C-S: CC(=O)COC(=O)C[S](=O)=O + methyl radical, [CH3] | 309.5
- C-H: [CH2]C(=O)COC(=O)CS(C)(=O)=O + hydrogen atom, [H] | 399.5
- C-H: CC(=O)[CH]OC(=O)CS(C)(=O)=O + hydrogen atom, [H] | 389.1
- C-H: CC(=O)COC(=O)[CH]S(C)(=O)=O + hydrogen atom, [H] | 418.2
- C-H: [CH2]S(=O)(=O)CC(=O)OCC(C)=O + hydrogen atom, [H] | 438.0